Tautomers (computed, isolated molecules, 298.15 K, ±0.4 kcal/mol)

tautomer A: tautomer B | ΔH (A to B) (kcal/mol) | ΔG (A to B) (kcal/mol)
- O=CCC(F)CO: OC=CC(F)CO | 9.4 | 9.9
- O=CCCCC1CCC1: OC=CCCC1CCC1 | 8.8 | 8.8
- O=CCCCCC(=O)O: O=CCCCC=C(O)O | 21.4 | 22.0
- O=CCCCCC(=O)O: OC=CCCC=C(O)O | 33.1 | 32.5
- O=CCCCCC(=O)O: O=C(O)CCCC=CO | 5.0 | 5.7
- O=CCCCCCl: OC=CCCCCl | 9.1 | 9.2
- O=CCCCS: OC=CCCS | 8.8 | 8.7
- O=CCCC[SiH3]: OC=CCC[SiH3] | 9.0 | 8.9
- CC(=O)CCC(N)CN: CC(O)=CCC(N)CN | 7.3 | 8.0
- CC(=O)CCC(N)CN: C=C(O)CCC(N)CN | 10.4 | 11.1
- CC(=O)C(C)CN: CC(O)=C(C)CN | 8.2 | 8.5
- CC(=O)C(C)CN: C=C(O)C(C)CN | 9.8 | 11.2